**Computed electron affinities of radicals (isolated molecules, 298.15 K, ±0.02 eV)**

radical: anion; electron affinity (eV)
[NH]N1CCN=N1: [NH-]N1CCN=N1; 0.844
[NH]CN1CCN=N1: [NH-]CN1CCN=N1; 1.516
N#C[C]1CN=NN1: N#C[C-]1CN=NN1; 1.586
[NH]C1CN=NN1: [NH-]C1CN=NN1; 1.730
N#C[CH]C1CN=NN1: N#C[CH-]C1CN=NN1; 2.179
NC1CN=N[N]1: NC1CN=N[N-]1; 2.258
O=C(O)[CH]C1CN=NN1: O=C(O)[CH-]C1CN=NN1; 2.383
N#CCC1CN=N[N]1: N#CCC1CN=N[N-]1; 2.665
N#CC1CN=N[N]1: N#CC1CN=N[N-]1; 2.848
O=C(O)CC1CN=N[N]1: O=C(O)CC1CN=N[N-]1; 3.029
[NH]C(=O)N1CCN=N1: [NH-]C(=O)N1CCN=N1; 3.151
[O]C(=O)CC1CN=NN1: O=C([O-])CC1CN=NN1; 4.027